# Conformers, calculated (gas phase, atoms numbered as in the SMILES, hydrogens last, ±0.1 kcal/mol)

## Cc1ccc([C@@H](NC(C)C)C(=O)O)cc1

| conformer | shape | ΔE (kcal/mol) |
| --- | --- | --- |
| 1 | C4-C5-C6-N7 122°; C5-C6-N7-C8 -48°; C6-N7-C8-C9 173°; C5-C6-C11-O12 -93°; C6-C11-O13-H30 -176° | 0.00 |
| 2 | C4-C5-C6-N7 135°; C5-C6-N7-C8 -156°; C6-N7-C8-C9 71°; C5-C6-C11-O12 79°; C6-C11-O13-H30 -5°; hydrogen bond O13-H···N7 1.91 Å | 0.02 |
| 3 | C4-C5-C6-N7 111°; C5-C6-N7-C8 -151°; C6-N7-C8-C9 71°; C5-C6-C11-O12 77°; C6-C11-O13-H30 -4°; hydrogen bond O13-H···N7 1.89 Å | 0.10 |
| 4 | C4-C5-C6-N7 -41°; C5-C6-N7-C8 -77°; C6-N7-C8-C9 169°; C5-C6-C11-O12 -130°; C6-C11-O13-H30 178° | 0.98 |
| 5 | C4-C5-C6-N7 134°; C5-C6-N7-C8 -144°; C6-N7-C8-C9 -59°; C5-C6-C11-O12 78°; C6-C11-O13-H30 -8°; hydrogen bond O13-H···N7 1.91 Å | 1.07 |

## C=CCSCOC(C)=O

| conformer | shape | ΔE (kcal/mol) |
| --- | --- | --- |
| 1 | C1-C2-C3-S4 -111°; C2-C3-S4-C5 64°; C3-S4-C5-O6 68°; S4-C5-O6-C7 177°; C5-O6-C7-C8 179° | 0.00 |
| 2 | C1-C2-C3-S4 114°; C2-C3-S4-C5 155°; C3-S4-C5-O6 92°; S4-C5-O6-C7 -87°; C5-O6-C7-C8 178° | 0.89 |
| 3 | C1-C2-C3-S4 -112°; C2-C3-S4-C5 -162°; C3-S4-C5-O6 105°; S4-C5-O6-C7 -83°; C5-O6-C7-C8 177° | 1.16 |
| 4 | C1-C2-C3-S4 112°; C2-C3-S4-C5 169°; C3-S4-C5-O6 70°; S4-C5-O6-C7 176°; C5-O6-C7-C8 -180° | 1.97 |
| 5 | C1-C2-C3-S4 122°; C2-C3-S4-C5 90°; C3-S4-C5-O6 -69°; S4-C5-O6-C7 -176°; C5-O6-C7-C8 180° | 2.10 |

## COC(=O)[C@@](Cl)(Cc1cccc(NO)c1)[C@@H](Cl)c1ccccn1

| conformer | shape | ΔE (kcal/mol) |
| --- | --- | --- |
| 1 | C1-O2-C3-O4 2°; O2-C3-C5-Cl6 -10°; C3-C5-C7-C8 -54°; C5-C7-C8-C9 -91°; C11-C12-N13-O14 -28° | 0.00 |
| 2 | C1-O2-C3-O4 1°; O2-C3-C5-Cl6 -42°; C3-C5-C7-C8 43°; C5-C7-C8-C9 85°; C11-C12-N13-O14 -152° | 0.98 |
| 3 | C1-O2-C3-O4 -2°; O2-C3-C5-Cl6 150°; C3-C5-C7-C8 46°; C5-C7-C8-C9 85°; C11-C12-N13-O14 -31° | 1.02 |
| 4 | C1-O2-C3-O4 3°; O2-C3-C5-Cl6 -14°; C3-C5-C7-C8 -52°; C5-C7-C8-C9 91°; C11-C12-N13-O14 -27° | 4.45 |
| 5 | C1-O2-C3-O4 2°; O2-C3-C5-Cl6 -14°; C3-C5-C7-C8 -50°; C5-C7-C8-C9 92°; C11-C12-N13-O14 -155° | 4.96 |

## COC(=O)[C@@](Cl)(Cc1cccc(NO)c1)[C@H](Cl)c1ccccn1

| conformer | shape | ΔE (kcal/mol) |
| --- | --- | --- |
| 1 | C1-O2-C3-O4 5°; O2-C3-C5-Cl6 -176°; C3-C5-C7-C8 -54°; C5-C7-C8-C9 92°; C11-C12-N13-O14 29° | 0.00 |
| 2 | C1-O2-C3-O4 2°; O2-C3-C5-Cl6 153°; C3-C5-C7-C8 57°; C5-C7-C8-C9 87°; C11-C12-N13-O14 153° | 0.75 |
| 3 | C1-O2-C3-O4 3°; O2-C3-C5-Cl6 153°; C3-C5-C7-C8 57°; C5-C7-C8-C9 85°; C11-C12-N13-O14 -32° | 0.83 |
| 4 | C1-O2-C3-O4 3°; O2-C3-C5-Cl6 -174°; C3-C5-C7-C8 -38°; C5-C7-C8-C9 141°; C11-C12-N13-O14 30° | 1.21 |
| 5 | C1-O2-C3-O4 5°; O2-C3-C5-Cl6 -177°; C3-C5-C7-C8 -51°; C5-C7-C8-C9 96°; C11-C12-N13-O14 31° | 2.49 |

## C=C(C)C[C@@H](N)C#N

| conformer | shape | ΔE (kcal/mol) |
| --- | --- | --- |
| 1 | C1-C2-C4-C5 92°; C2-C4-C5-N6 -61°; C4-C5-N6-H17 178° | 0.00 |
| 2 | C1-C2-C4-C5 109°; C2-C4-C5-N6 175°; C4-C5-N6-H17 180° | 0.61 |
| 3 | C1-C2-C4-C5 -6°; C2-C4-C5-N6 171°; C4-C5-N6-H17 -180° | 1.07 |
| 4 | C1-C2-C4-C5 -81°; C2-C4-C5-N6 -54°; C4-C5-N6-H17 -175° | 1.10 |
| 5 | C1-C2-C4-C5 -106°; C2-C4-C5-N6 62°; C4-C5-N6-H17 66° | 1.28 |

## C=C(C)C(=O)C(=O)O

| conformer | shape | ΔE (kcal/mol) |
| --- | --- | --- |
| 1 | C1-C2-C4-O5 -180°; C2-C4-C6-O7 1°; C4-C6-O8-H14 0°; hydrogen bond O8-H···O5 1.92 Å | 0.00 |
| 2 | C1-C2-C4-O5 0°; C2-C4-C6-O7 0°; C4-C6-O8-H14 0°; hydrogen bond O8-H···O5 1.94 Å | 2.32 |
| 3 | C1-C2-C4-O5 -178°; C2-C4-C6-O7 57°; C4-C6-O8-H14 -176° | 2.64 |
| 4 | C1-C2-C4-O5 6°; C2-C4-C6-O7 53°; C4-C6-O8-H14 -176° | 4.80 |